Proton affinities of C#CC1CCN(CO)C1 (calculated, isolated molecules, 298.15 K, ±0.5 kcal/mol):

ion formed: atom; proton affinity (kcal/mol)
C#CC1CC[NH+](CO)C1: N; 227.2